Conformers, computed (isolated molecules, atoms numbered as in the SMILES, hydrogens last, machine-learned potential, ±0.004 eV):

CCc1cncc(OC(C)=O)c1:

{"conformer": "1", "shape": "C1-C2-C3-C4 -99°; C6-C7-O8-C9 68°; C7-O8-C9-C10 -179°", "delta_e_ev": 0.000}
{"conformer": "2", "shape": "C1-C2-C3-C4 93°; C6-C7-O8-C9 67°; C7-O8-C9-C10 -178°", "delta_e_ev": 0.002}
{"conformer": "3", "shape": "C1-C2-C3-C4 0°; C6-C7-O8-C9 126°; C7-O8-C9-C10 -179°", "delta_e_ev": 0.024}
{"conformer": "4", "shape": "C1-C2-C3-C4 2°; C6-C7-O8-C9 -66°; C7-O8-C9-C10 179°", "delta_e_ev": 0.040}

CC(=O)O[C@@H]1C[C@@H]1/C=C/c1ccc(F)cc1:

{"conformer": "1", "shape": "C1-C2-O4-C5 -173°; C2-O4-C5-C6 144°; C6-C7-C8-C9 0°; C8-C9-C10-C11 22°", "delta_e_ev": 0.000}
{"conformer": "2", "shape": "C1-C2-O4-C5 -177°; C2-O4-C5-C6 160°; C6-C7-C8-C9 152°; C8-C9-C10-C11 -163°", "delta_e_ev": 0.000}
{"conformer": "3", "shape": "C1-C2-O4-C5 -176°; C2-O4-C5-C6 160°; C6-C7-C8-C9 151°; C8-C9-C10-C11 -172°", "delta_e_ev": 0.001}

CC(=O)O[C@@H]1C[C@H]1/C=C/c1ccc(F)cc1:

{"conformer": "1", "shape": "C1-C2-O4-C5 -179°; C2-O4-C5-C6 156°; C6-C7-C8-C9 -19°; C8-C9-C10-C11 -13°", "delta_e_ev": 0.000}
{"conformer": "2", "shape": "C1-C2-O4-C5 -179°; C2-O4-C5-C6 163°; C6-C7-C8-C9 106°; C8-C9-C10-C11 -174°", "delta_e_ev": 0.007}
{"conformer": "3", "shape": "C1-C2-O4-C5 179°; C2-O4-C5-C6 -92°; C6-C7-C8-C9 -18°; C8-C9-C10-C11 177°", "delta_e_ev": 0.032}
{"conformer": "4", "shape": "C1-C2-O4-C5 178°; C2-O4-C5-C6 -93°; C6-C7-C8-C9 -19°; C8-C9-C10-C11 161°", "delta_e_ev": 0.035}
{"conformer": "5", "shape": "C1-C2-O4-C5 180°; C2-O4-C5-C6 -92°; C6-C7-C8-C9 98°; C8-C9-C10-C11 19°", "delta_e_ev": 0.053}

C/N=C(\C[C@@H]1CO1)S(C)(=O)=O:

{"conformer": "1", "shape": "N2-C3-C4-C5 -85°; C3-C4-C5-C6 149°; N2-C3-S8-C9 4°", "delta_e_ev": 0.000}
{"conformer": "2", "shape": "N2-C3-C4-C5 -78°; C3-C4-C5-C6 -95°; N2-C3-S8-C9 1°", "delta_e_ev": 0.038}
{"conformer": "3", "shape": "N2-C3-C4-C5 87°; C3-C4-C5-C6 -98°; N2-C3-S8-C9 -2°", "delta_e_ev": 0.065}
{"conformer": "4", "shape": "N2-C3-C4-C5 -109°; C3-C4-C5-C6 -96°; N2-C3-S8-C9 -19°", "delta_e_ev": 0.075}

O=C(CNC(=O)c1ccsc1C(F)(F)F)Nc1cnccn1:

{"conformer": "1", "shape": "O1-C2-C3-N4 116°; C2-C3-N4-C5 86°; C3-N4-C5-O6 -5°; N4-C5-C7-C8 149°; S10-C11-C12-F13 7°; hydrogen bond N16-H···O6 1.99 Å", "delta_e_ev": 0.000}
{"conformer": "2", "shape": "O1-C2-C3-N4 114°; C2-C3-N4-C5 85°; C3-N4-C5-O6 2°; N4-C5-C7-C8 -143°; S10-C11-C12-F13 -8°; hydrogen bond N16-H···O6 2.04 Å", "delta_e_ev": 0.019}
{"conformer": "3", "shape": "O1-C2-C3-N4 -177°; C2-C3-N4-C5 -97°; C3-N4-C5-O6 4°; N4-C5-C7-C8 150°; S10-C11-C12-F13 127°", "delta_e_ev": 0.054}
{"conformer": "4", "shape": "O1-C2-C3-N4 4°; C2-C3-N4-C5 -169°; C3-N4-C5-O6 -1°; N4-C5-C7-C8 -146°; S10-C11-C12-F13 112°", "delta_e_ev": 0.061}
{"conformer": "5", "shape": "O1-C2-C3-N4 5°; C2-C3-N4-C5 -175°; C3-N4-C5-O6 1°; N4-C5-C7-C8 -146°; S10-C11-C12-F13 -129°", "delta_e_ev": 0.062}

CO/C=C/C(=O)OC:

{"conformer": "1", "shape": "C1-O2-C3-C4 0°; C3-C4-C5-O6 0°; C4-C5-O7-C8 -180°", "delta_e_ev": 0.000}
{"conformer": "2", "shape": "C1-O2-C3-C4 0°; C3-C4-C5-O6 180°; C4-C5-O7-C8 -180°", "delta_e_ev": 0.025}
{"conformer": "3", "shape": "C1-O2-C3-C4 -180°; C3-C4-C5-O6 0°; C4-C5-O7-C8 180°", "delta_e_ev": 0.088}
{"conformer": "4", "shape": "C1-O2-C3-C4 177°; C3-C4-C5-O6 178°; C4-C5-O7-C8 179°", "delta_e_ev": 0.125}